Distorted molecules, computed forces (eV/Å, ±0.009) and positions (Å). Atoms in the order of the SMILES, hydrogens last

**C#CCCC(O)(O)[S@@](C)=O**

Energy above the relaxed shape: 0.414 eV

C1: force (0.723, 1.110, -0.524); at (3.308, 0.997, -2.230)
C2: force (-0.228, -0.460, 0.397); at (2.515, 0.289, -1.671)
C3: force (1.366, -0.876, 0.154); at (1.594, -0.609, -0.968)
C4: force (0.394, 2.980, 0.225); at (0.643, 0.142, -0.097)
C5: force (-0.124, -2.168, 1.195); at (-0.369, -0.684, 0.560)
O6: force (1.939, 0.857, -0.149); at (-1.239, -1.272, -0.360)
O7: force (-1.944, 0.503, -0.687); at (0.369, -1.680, 1.376)
S8: force (-1.577, -1.844, -0.416); at (-1.440, 0.191, 1.840)
C9: force (-0.340, 0.851, 1.350); at (-2.144, 1.416, 0.737)
O10: force (1.753, 1.514, -0.169); at (-2.563, -0.886, 1.984)
H11: force (-0.498, -0.708, 0.319); at (3.969, 1.723, -2.693)
H12: force (-0.610, 0.701, -0.600); at (2.184, -1.353, -0.364)
H13: force (-0.260, -0.496, -0.394); at (1.029, -1.149, -1.701)
H14: force (0.088, -0.753, 0.300); at (0.157, 0.944, -0.705)
H15: force (-0.313, -0.652, -0.337); at (1.204, 0.733, 0.668)
H16: force (-1.482, -0.586, 0.920); at (-1.970, -1.570, 0.150)
H17: force (0.760, 0.684, -0.372); at (-0.321, -2.284, 1.747)
H18: force (-0.164, -0.084, -0.138); at (-1.391, 2.191, 0.572)
H19: force (0.651, -0.317, -0.491); at (-3.002, 1.851, 1.301)
H20: force (-0.134, -0.257, -0.585); at (-2.480, 0.938, -0.156)

**C=C[C@@H](CO)O/C=C/Cc1ccccc1**

Energy above the relaxed shape: 0.708 eV

C1: force (0.206, 0.750, 0.903); at (-1.574, 0.444, 2.336)
C2: force (-1.922, 3.199, -2.499); at (-2.154, -0.188, 1.343)
C3: force (0.800, -3.944, 1.052); at (-2.017, -1.557, 0.976)
C4: force (0.943, -0.748, 2.047); at (-3.272, -2.352, 1.393)
O5: force (0.034, 0.808, -0.367); at (-3.152, -3.754, 1.131)
O6: force (1.827, 0.839, 0.246); at (-1.915, -1.847, -0.420)
C7: force (-1.796, 0.065, 0.415); at (-0.641, -1.564, -0.956)
C8: force (-1.010, -0.095, 0.525); at (0.431, -1.034, -0.375)
C9: force (2.176, 0.237, 1.051); at (1.615, -0.715, -1.179)
C10: force (-0.556, 0.359, -0.346); at (2.015, 0.749, -1.107)
C11: force (0.101, 0.262, 0.320); at (1.114, 1.690, -1.648)
C12: force (0.195, -0.352, -0.489); at (1.408, 3.061, -1.561)
C13: force (-0.800, -3.196, 0.172); at (2.608, 3.499, -0.982)
C14: force (-0.625, -0.115, -0.888); at (3.486, 2.554, -0.431)
C15: force (-1.567, 0.846, -0.481); at (3.220, 1.184, -0.527)
H16: force (-0.035, -0.356, -0.129); at (-1.754, 1.497, 2.548)
H17: force (0.333, -0.176, 0.191); at (-0.923, -0.075, 3.013)
H18: force (1.167, -0.984, 1.325); at (-2.849, 0.412, 0.628)
H19: force (-1.348, 0.582, -0.924); at (-1.112, -2.028, 1.535)
H20: force (-0.617, 0.171, -0.398); at (-4.134, -1.913, 0.933)
H21: force (0.037, 0.140, -1.342); at (-3.378, -2.290, 2.521)
H22: force (-0.066, -0.056, 0.133); at (-2.865, -3.819, 0.212)
H23: force (0.310, -0.240, -0.785); at (-0.717, -1.748, -1.997)
H24: force (0.165, -0.057, -0.107); at (0.406, -0.747, 0.669)
H25: force (-0.252, 0.063, 0.092); at (2.489, -1.289, -0.826)
H26: force (-0.434, -0.218, -1.271); at (1.513, -1.026, -2.182)
H27: force (0.784, 0.278, 0.374); at (0.166, 1.344, -2.110)
H28: force (0.027, -0.033, 0.248); at (0.748, 3.772, -2.048)
H29: force (0.507, 2.510, 0.061); at (2.847, 4.488, -0.935)
H30: force (0.599, 0.114, 0.437); at (4.409, 2.900, -0.036)
H31: force (0.816, -0.654, 0.437); at (3.875, 0.457, -0.140)